Calculated acidities (gas phase, 298.15 K, ±1.9 kJ/mol)

**OC=CCl**

ion formed: atom; deprotonation enthalpy (kJ/mol)
- [O-]C=CCl: O; 1462.5

**OC=COC(F)(F)F**

- [O-]C=COC(F)(F)F: O; 1444.3

**OC=C[SiH3]**

- [O-]C=C[SiH3]: O; 1441.0

**C#CC=COCC=C**

- [C-]#CC=COCC=C: C; 1568.4

**C#CC=COCCC#N**

- [C-]#CC=COCCC#N: C; 1523.6

**C#CC=COCO**

- [C-]#CC=COCO: C; 1518.1